**Calculated conformers of CCc1cncc(NC)n1 (isolated molecules, atoms numbered as in the SMILES, hydrogens last, machine-learned potential, ±0.1 kcal/mol)**

| conformer | shape | energy above the lowest (kcal/mol) |
| --- | --- | --- |
| 1 | C1-C2-C3-C4 -112°; C6-C7-N8-C9 169° | 0.00 |
| 2 | C1-C2-C3-C4 -111°; C6-C7-N8-C9 -168° | 0.00 |
| 3 | C1-C2-C3-C4 109°; C6-C7-N8-C9 -15° | 0.28 |
| 4 | C1-C2-C3-C4 -104°; C6-C7-N8-C9 -15° | 0.29 |